Computed tautomers (isolated molecules, 298.15 K, from a machine-learned potential, ±1.9 kJ/mol)

tautomer A,tautomer B,ΔH (A to B) (kJ/mol),ΔG (A to B) (kJ/mol)
ON=COc1nnn[nH]1,O=NCOc1nnn[nH]1,63,64
ON=COc1nnn[nH]1,O=NCOc1nn[nH]n1,59,60
ON=COc1nnn[nH]1,ON=COc1nn[nH]n1,-5,-4
CC(=O)Nc1nc(C#N)c[nH]1,CC(O)=Nc1ncc(C#N)[nH]1,23,26
CC(=O)Nc1nc(C#N)c[nH]1,CC(=O)N=c1[nH]cc(C#N)[nH]1,38,38
CC(=O)Nc1nc(C#N)c[nH]1,C=C(O)Nc1nc(C#N)c[nH]1,117,117
CC(=O)Nc1nc(C#N)c[nH]1,CC(=O)Nc1ncc(C#N)[nH]1,3,3
CC(=O)CC=CC(=O)CCO,C=C(O)C=CCC(=O)CCO,44,48
CC(=O)CC=CC(=O)CCO,C=C(O)C=CCC(O)=CCO,99,103
CC(=O)CC=CC(=O)CCO,CC(O)=CC=CC(=O)CCO,16,19
CC(=O)CC=CC(=O)CCO,CC(=O)C=CCC(=O)CCO,2,2
O=C(C=CO)Cc1ccc(F)cc1,O=CC=C(O)Cc1ccc(F)cc1,0,0
O=C(C=CO)Cc1ccc(F)cc1,OC=CC(O)=Cc1ccc(F)cc1,52,51
O=C(C=CO)Cc1ccc(F)cc1,O=CCC(O)=Cc1ccc(F)cc1,43,40
O=C(C=CO)Cc1ccc(F)cc1,O=CCC(=O)Cc1ccc(F)cc1,17,11
CC(C)(C)CC(=O)OCF,CC(C)(C)C=C(O)OCF,109,109
NCc1cscc1S,NCC1=CSCC1=S,39,37
CSCC(=O)C=CCCN,CSCC(O)=CC=CCN,25,26
CSCC(=O)C=CCCN,CSC=C(O)CC=CCN,40,40
CSCC(=O)C=CCCN,CSC=C(O)C=CCCN,20,21
CSCC(=O)C=CCCN,CSCC(=O)CC=CCN,10,9
CC(=O)CNC(=O)NCO,C=C(O)CN=C(O)NCO,115,122
CC(=O)CNC(=O)NCO,CC(O)=CN=C(O)NCO,91,94
CC(=O)CNC(=O)NCO,CC(=O)CN=C(O)NCO,65,70
CC(=O)CNC(=O)NCO,C=C(O)CNC(O)=NCO,103,111